Electron affinities of radicals (calculated, gas phase, 298.15 K, ±3 kJ/mol)

{"radical": "[CH2]S(=O)(=O)CC(=O)C=CCc1ccccc1", "anion": "[CH2-]S(=O)(=O)CC(=O)C=CCc1ccccc1", "electron_affinity_kj_per_mol": 253}
{"radical": "CS(=O)(=O)[CH]C(=O)C=CCc1ccccc1", "anion": "CS(=O)(=O)[CH-]C(=O)C=CCc1ccccc1", "electron_affinity_kj_per_mol": 316}
{"radical": "[CH2]C(=O)OC1CCN(C(=O)O)C(=O)C1", "anion": "[CH2-]C(=O)OC1CCN(C(=O)O)C(=O)C1", "electron_affinity_kj_per_mol": 229}
{"radical": "CC(=O)OC1CCN(C([O])=O)C(=O)C1", "anion": "CC(=O)OC1CCN(C(=O)[O-])C(=O)C1", "electron_affinity_kj_per_mol": 354}
{"radical": "CC(=O)OC1[CH]C(=O)N(C(=O)O)CC1", "anion": "CC(=O)OC1[CH-]C(=O)N(C(=O)O)CC1", "electron_affinity_kj_per_mol": 296}
{"radical": "[O]C(=O)c1cccc(S(=O)(=O)c2nnno2)c1", "anion": "O=C([O-])c1cccc(S(=O)(=O)c2nnno2)c1", "electron_affinity_kj_per_mol": 415}